Geometry (computed, gas phase, Å, at the energy minimum):

26
C12H11NO2
C 1.1180 -0.0134 -1.8234
C -3.1904 -3.8379 -0.6888
C -2.3217 -2.6658 -0.3553
C 1.2029 2.2584 2.6099
H -3.9036 -3.9940 0.1118
H -0.9472 -0.5781 0.5494
O -1.4171 -2.4673 -1.3387
C 0.6554 0.3117 -0.5661
H -2.5741 -4.7239 -0.8243
H 2.6089 4.3831 0.3835
N -0.3393 -0.5879 -0.2501
C 1.7119 2.5045 -0.1078
H -3.7108 -3.6493 -1.6252
C 1.0606 1.3596 0.3638
H 0.4863 -1.6563 -3.2256
C 0.3813 -1.1333 -2.2926
H 0.3361 0.3635 2.1311
H 1.0040 2.1535 3.6671
O -2.4068 -1.9911 0.6391
C 2.1099 3.5046 0.7678
H 1.9251 0.4769 -2.3389
C -0.5049 -1.4422 -1.2964
H 2.1584 4.1714 2.8114
C 1.8545 3.3888 2.1313
C 0.8141 1.2503 1.7360
H 1.8886 2.6137 -1.1689
SMILES: CC(=O)Oc1ccc(-c2ccccc2)[nH]1

23
C5H12N2O2S2
H -2.1260 -1.7363 -0.1833
H -1.0639 -3.1340 -0.3164
N 0.5887 2.2700 1.9172
H 0.8971 -1.7503 0.2779
S 1.0182 0.6991 1.7151
O 0.7051 0.0621 2.9576
H 1.2385 0.2828 -1.1610
S -0.9404 0.0826 -2.1715
H 1.0011 2.8529 1.2001
H 0.6456 2.4277 -1.8249
N 0.3028 2.1109 -0.9272
C -0.8287 -1.6986 -1.8876
O 2.3311 0.5689 1.1594
C -0.1139 -1.4089 0.5180
H -0.3223 -1.7215 1.5395
H -0.6292 2.4935 -0.8110
H -1.1151 0.5037 0.7621
H 0.1625 -2.0450 -2.1856
H -1.5575 -2.1500 -2.5590
C 0.2485 0.6627 -0.9091
H 0.8062 2.5555 2.8627
C -1.1121 -2.0502 -0.4382
C -0.1363 0.1224 0.4652
SMILES: N[C@@H]1SCCC[C@H]1S(N)(=O)=O

39
C11H19N3O5S
C -0.7595 0.2919 0.9126
H -3.3151 -1.7781 1.2714
H 0.2468 -2.1855 -1.7070
H -2.7306 -0.7025 -2.6172
C -0.8007 -2.0553 1.4381
H -3.4044 0.9934 0.4030
H -2.2234 0.6333 -1.5668
O 0.0817 0.0261 2.0129
C -0.2556 -1.2340 2.5925
H 1.2569 -0.8971 0.0011
C -2.5964 -0.3986 -1.5802
H -1.0119 -1.0959 3.3669
H -0.3408 -0.7765 -2.5631
H -1.4198 1.1238 1.1496
H 3.0965 3.3079 -1.4019
C 0.7416 -0.3292 -0.7742
H 1.4351 0.8704 -2.3241
H 2.1502 1.7542 0.8937
C -3.7671 -0.0390 0.3813
N 2.8336 3.3508 -0.4210
H 4.0756 3.3849 1.3478
C 2.8740 2.0007 0.1293
H 0.6483 -1.6428 3.0365
H -4.7708 -0.0759 0.7937
S 3.1983 0.6633 -0.9674
O 0.0155 0.7368 -0.1679
C -0.2155 -1.2093 -1.5672
C -1.5930 -1.3211 -0.8901
N 1.7604 0.2204 -1.6207
C -1.5509 -1.0094 0.6139
C 3.9969 2.9284 0.3732
N -2.8968 -0.8596 1.1830
H 0.0127 -2.4926 0.8596
O 3.9664 1.1825 -2.0552
H -1.9732 -2.3405 -0.9958
H 4.9221 2.7388 -0.1517
O 3.6401 -0.4412 -0.1828
H -1.4589 -2.8617 1.7600
O -3.8684 -0.4618 -0.9657
SMILES: O=S(=O)(N[C@@H]1C[C@@H]2COCN[C@@]23CCO[C@H]3O1)[C@H]1CN1

28
C10H8N6O3S
C -0.9130 0.8876 3.0454
N 2.1105 -1.7113 -4.4394
C 0.2070 -1.4247 -3.1928
O -2.2317 2.8758 4.0157
C -1.2007 1.2627 1.7614
H -0.0626 2.5180 5.4287
C -0.5583 -0.8136 -2.1688
C 1.3980 0.5854 -1.6782
H 1.8026 1.3691 -1.0544
H -1.5795 -1.0930 -1.9558
O -2.7204 0.5748 4.8425
C 1.5514 -1.0166 -3.4343
H -0.8753 -3.0437 -4.3424
N -0.7161 1.7690 5.6040
N 0.0106 -0.0304 3.3670
C -0.4589 0.5707 0.8050
H -0.2775 0.9001 5.8776
C 2.1505 0.0082 -2.6606
N 0.4530 -0.3377 1.1292
H -1.9288 2.0194 1.5128
C 0.0612 0.1597 -1.4498
H 1.3156 -3.1817 -5.5693
N 1.1306 -2.5406 -4.8189
H 3.1690 0.3134 -2.8480
S -1.8083 1.5800 4.4250
N 0.6821 -0.6177 2.4068
C -0.0211 -2.4276 -4.1279
O -0.6898 0.8446 -0.4803
SMILES: NS(=O)(=O)c1cc(Oc2ccc3n[nH]cc3c2)nnn1

18
C8H8O2
H -1.5272 -0.3869 1.5814
H 1.0276 -0.2935 -0.2051
C -0.8437 0.0828 0.8841
C -1.7968 2.9789 -2.5566
H -2.0418 1.7893 0.8122
C -1.1345 1.3199 0.4534
C 0.3128 -0.6990 0.4998
O 2.5928 -2.2686 -0.2221
H 2.6136 -4.3050 0.7764
C 0.5543 -1.9290 0.9778
C 1.7500 -2.6691 0.5421
C -0.3170 2.1488 -0.4970
O 1.8077 -3.8927 1.1109
H -0.1060 -2.4126 1.6839
C -1.1195 2.6101 -1.6312
H 0.0687 3.0229 0.0333
H -2.3868 3.3047 -3.3764
H 0.5458 1.5992 -0.8668
SMILES: C#CC/C=C\C=C\C(=O)O

33
C11H19NO2
O 0.8999 -0.8353 -1.1907
H 0.1294 1.0401 2.2908
C -1.1207 -0.8490 0.7132
C 0.8146 0.2135 2.0907
H 0.8007 1.1621 -2.9727
H 0.7735 -1.7228 1.1948
C 1.8755 0.6545 1.0877
C -2.4512 -0.6512 1.3910
C 2.0961 -0.9157 -1.9325
H -1.1334 1.2636 0.2801
C -2.6745 -0.5114 2.6977
H 2.4980 -0.2185 0.8490
C -0.9355 0.3269 -0.2490
H 2.4256 -1.9495 -1.8784
C 0.0590 -1.0508 1.6699
C -1.2506 0.5108 -2.5590
H -1.0515 -0.4136 -3.1061
H -3.2923 -0.5836 0.7098
H 1.9487 -0.6512 -2.9821
C 0.0414 1.2175 -2.1950
H -1.2028 -1.7331 0.0775
H 2.5214 1.3993 1.5532
H -0.1410 2.2640 -1.9544
H 2.8795 -0.2779 -1.5142
H 1.3368 0.0052 3.0267
H 2.0634 1.6766 -0.6739
C 0.4370 0.4901 -0.9119
H -1.9280 1.1304 -3.1437
N 1.3240 1.2828 -0.1094
H -0.3052 -1.5683 2.5572
H -1.8822 -0.5524 3.4324
H -3.6766 -0.3505 3.0684
O -1.8789 0.1976 -1.3171
SMILES: C=C[C@@H]1CCCN[C@]2(OC)CCO[C@@H]12